# Computed bond dissociation enthalpy by substituent (gas phase, 298.15 K, ±0.6 kcal/mol)

| substituent | molecule | product | bond dissociation enthalpy (kcal/mol) |
| --- | --- | --- | --- |
| methylthio | C=CCC(O)CSC | C=CC[CH]O + [CH2]SC | 79.9 |
| dihydroxyboryl | C=CCC(O)CB(O)O | C=CC[CH]O + [CH2]B(O)O | 84.1 |
| cyano | C=CCC(O)CC#N | C=CC[CH]O + [CH2]C#N | 80.7 |
| cyclobutyl | C=CCC(O)CC1CCC1 | C=CC[CH]O + [CH2]C1CCC1 | 84.9 |
| acetyl | C=CCC(O)CC(C)=O | C=CC[CH]O + [CH2]C(C)=O | 82.7 |
| formyl | C=CCC(O)CC=O | C=CC[CH]O + [CH2]C=O | 80.9 |
| nitro | C=CCC(O)C[N+](=O)[O-] | C=CC[CH]O + [CH2][N+](=O)[O-] | 87.6 |
| ethyl | C=CCC(O)CCC | C=CC[CH]O + [CH2]CC | 86.5 |
| tert-butyl | C=CCC(O)CC(C)(C)C | C=CC[CH]O + [CH2]C(C)(C)C | 85.4 |
| H | C=CCC(C)O | C=CC[CH]O + [CH3] | 87.2 |
| hydroxy | C=CCC(O)CO | C=CC[CH]O + [CH2]O | 85.2 |

| substituent | molecule | product | bond dissociation enthalpy (kcal/mol) |
| --- | --- | --- | --- |
| methoxycarbonyl | COC(=O)CNC(=O)c1cccc(C=O)c1 | COC(=O)CNC(=O)c1[c]c(C=O)ccc1 + [H] | 112.0 |
| acetamido | CC(=O)NCNC(=O)c1cccc(C=O)c1 | CC(=O)NCNC(=O)c1[c]c(C=O)ccc1 + [H] | 112.3 |
| hydroxymethyl | O=Cc1cccc(C(=O)NCCO)c1 | O=Cc1[c]c(C(=O)NCCO)ccc1 + [H] | 112.8 |
| bromo | O=Cc1cccc(C(=O)NCBr)c1 | O=Cc1[c]c(C(=O)NCBr)ccc1 + [H] | 111.9 |
| chloro | O=Cc1cccc(C(=O)NCCl)c1 | O=Cc1[c]c(C(=O)NCCl)ccc1 + [H] | 111.9 |
| isopropyl | CC(C)CNC(=O)c1cccc(C=O)c1 | CC(C)CNC(=O)c1[c]c(C=O)ccc1 + [H] | 112.7 |
| trifluoromethyl | O=Cc1cccc(C(=O)NCC(F)(F)F)c1 | O=Cc1[c]c(C(=O)NCC(F)(F)F)ccc1 + [H] | 112.9 |
| aminomethyl | NCCNC(=O)c1cccc(C=O)c1 | NCCNC(=O)c1[c]c(C=O)ccc1 + [H] | 113.2 |
| methoxy | COCNC(=O)c1cccc(C=O)c1 | COCNC(=O)c1[c]c(C=O)ccc1 + [H] | 112.8 |
| acetyl | CC(=O)CNC(=O)c1cccc(C=O)c1 | CC(=O)CNC(=O)c1[c]c(C=O)ccc1 + [H] | 112.1 |
| hydroxy | O=Cc1cccc(C(=O)NCO)c1 | O=Cc1[c]c(C(=O)NCO)ccc1 + [H] | 113.3 |
| H | CNC(=O)c1cccc(C=O)c1 | CNC(=O)c1[c]c(C=O)ccc1 + [H] | 112.0 |

| substituent | molecule | product | bond dissociation enthalpy (kcal/mol) |
| --- | --- | --- | --- |
| hydroxymethyl | NCC(CO)NC(=O)c1ccccc1 | NCC(CO)N[C]=O + [c]1ccccc1 | 101.4 |
| isopropyl | CC(C)C(CN)NC(=O)c1ccccc1 | CC(C)C(CN)N[C]=O + [c]1ccccc1 | 102.3 |
| dimethylamino | CN(C)C(CN)NC(=O)c1ccccc1 | CN(C)C(CN)N[C]=O + [c]1ccccc1 | 101.2 |
| chloro | NCC(Cl)NC(=O)c1ccccc1 | NCC(Cl)N[C]=O + [c]1ccccc1 | 102.3 |
| ethyl | CCC(CN)NC(=O)c1ccccc1 | CCC(CN)N[C]=O + [c]1ccccc1 | 101.1 |
| H | NCCNC(=O)c1ccccc1 | NCCN[C]=O + [c]1ccccc1 | 101.1 |
| methoxycarbonyl | COC(=O)C(CN)NC(=O)c1ccccc1 | COC(=O)C(CN)N[C]=O + [c]1ccccc1 | 102.0 |
| nitro | NCC(NC(=O)c1ccccc1)[N+](=O)[O-] | NCC(N[C]=O)[N+](=O)[O-] + [c]1ccccc1 | 103.7 |
| cyclopropyl | NCC(NC(=O)c1ccccc1)C1CC1 | NCC(N[C]=O)C1CC1 + [c]1ccccc1 | 101.0 |
| carboxy | NCC(NC(=O)c1ccccc1)C(=O)O | NCC(N[C]=O)C(=O)O + [c]1ccccc1 | 105.4 |
| tert-butyl | CC(C)(C)C(CN)NC(=O)c1ccccc1 | CC(C)(C)C(CN)N[C]=O + [c]1ccccc1 | 101.1 |
| formyl | NCC(C=O)NC(=O)c1ccccc1 | NCC(C=O)N[C]=O + [c]1ccccc1 | 102.1 |